# Proton affinities, computed (gas phase, 298.15 K, from a machine-learned potential, ±0.5 kcal/mol)

## CS(=O)(=O)c1ccc2cccc(C(=O)O)c2c1

| ion formed | atom | proton affinity (kcal/mol) |
| --- | --- | --- |
| CS(=O)(=[OH+])c1ccc2cccc(C(=O)O)c2c1 | O | 202.2 |
| CS(=O)(=O)c1ccc2cccc(C(O)=[OH+])c2c1 | O | 197.6 |

## COCNc1cccc(O)c1

| ion formed | atom | proton affinity (kcal/mol) |
| --- | --- | --- |
| COC[NH2+]c1cccc(O)c1 | N | 217.5 |
| COCNc1cccc([OH2+])c1 | O | 184.8 |

## OC1CCN(C(F)(F)F)CC1

| ion formed | atom | proton affinity (kcal/mol) |
| --- | --- | --- |
| OC1CC[NH+](C(F)(F)F)CC1 | N | 208.8 |
| [OH2+]C1CCN(C(F)(F)F)CC1 | O | 184.8 |

## COc1ccc(C(=O)O)c(C(F)(F)F)c1

| ion formed | atom | proton affinity (kcal/mol) |
| --- | --- | --- |
| COc1ccc(C(O)=[OH+])c(C(F)(F)F)c1 | O | 203.8 |
| C[OH+]c1ccc(C(=O)O)c(C(F)(F)F)c1 | O | 176.7 |

## N#CCCCCOO

| ion formed | atom | proton affinity (kcal/mol) |
| --- | --- | --- |
| [NH+]#CCCCCOO | N | 193.9 |
| N#CCCCC[OH+]O | O | 190.8 |

## CON1CCOC(C#N)C1

| ion formed | atom | proton affinity (kcal/mol) |
| --- | --- | --- |
| CO[NH+]1CCOC(C#N)C1 | N | 209.7 |
| CON1CCOC(C#[NH+])C1 | N | 189.8 |
| C[OH+]N1CCOC(C#N)C1 | O | 186.8 |

## C=CC=C(C)NC(C)=O

| ion formed | atom | proton affinity (kcal/mol) |
| --- | --- | --- |
| C=CC=C(C)NC(C)=[OH+] | O | 215.9 |

## C=CCCOC(C)=O

| ion formed | atom | proton affinity (kcal/mol) |
| --- | --- | --- |
| C=CCCOC(C)=[OH+] | O | 201.0 |
| C=CCC[OH+]C(C)=O | O | 184.9 |